Distorted molecules: calculated positions (Å) and forces (eV/Å, ±0.009); atoms in the order of the SMILES, hydrogens last

**OB(O)c1cccc(/C=C/[C@H]2CO2)c1**

Energy above the relaxed shape: 3.47 eV

Positions:
O1 3.00 2.96 0.23
B2 3.31 1.68 0.14
O3 4.66 1.54 0.02
C4 2.41 0.50 -0.07
C5 2.92 -0.86 -0.06
C6 2.06 -1.88 -0.16
C7 0.49 -1.58 -0.10
C8 0.19 -0.37 -0.14
C9 -1.30 -0.06 -0.13
C10 -2.41 -1.01 -0.38
C11 -3.89 -0.58 -0.48
C12 -4.48 -0.32 0.82
O13 -4.11 0.79 -0.26
C14 0.95 0.76 -0.03
H15 2.01 3.12 0.42
H16 5.27 2.30 0.00
H17 3.95 -0.91 0.00
H18 2.29 -2.89 -0.08
H19 -0.13 -2.47 -0.24
H20 -1.53 0.97 0.08
H21 -2.12 -1.98 -0.60
H22 -4.41 -1.04 -1.33
H23 -3.97 -0.24 1.74
H24 -5.59 -0.42 0.84
H25 0.54 1.77 0.03

Forces:
O1 -4.62 2.75 1.25
B2 2.80 0.33 -1.07
O3 1.55 -1.23 -0.09
C4 -3.49 -0.43 1.11
C5 -2.24 2.50 -0.47
C6 -5.02 0.80 0.89
C7 8.13 -8.78 -1.16
C8 -7.76 6.39 0.53
C9 -3.54 -2.99 -1.00
C10 3.11 5.18 0.41
C11 2.92 -0.90 0.17
C12 -2.79 1.46 -2.49
O13 -0.61 -1.25 1.60
C14 5.79 -0.09 -0.46
H15 2.75 -0.24 -0.62
H16 -1.16 -0.41 0.20
H17 1.92 -0.59 0.02
H18 0.77 -1.50 -0.12
H19 0.06 0.83 0.38
H20 -0.39 0.17 -0.07
H21 0.03 -1.64 -0.38
H22 -0.09 0.20 0.64
H23 0.83 -0.04 0.54
H24 0.98 0.22 0.32
H25 0.08 -0.73 -0.12

**CSC(=O)CCC(=O)[SiH3]**

Energy above the relaxed shape: 1.08 eV

Positions:
C1 -2.24 -2.59 -1.51
S2 -2.53 -0.90 -1.20
C3 -1.16 -0.57 -0.16
O4 -0.34 -1.35 0.20
C5 -1.21 0.90 0.36
C6 0.27 1.21 1.03
C7 1.40 1.22 0.05
O8 1.09 1.23 -1.16
Si9 3.13 1.21 0.66
H10 -2.20 -3.22 -0.60
H11 -2.93 -2.94 -2.17
H12 -1.21 -2.77 -2.06
H13 -1.96 1.00 1.16
H14 -1.41 1.51 -0.44
H15 0.40 0.49 1.83
H16 0.19 2.18 1.55
H17 4.04 1.78 -0.40
H18 3.53 -0.33 0.85
H19 3.25 1.81 1.86

Forces:
C1 4.34 -1.15 0.70
S2 -0.16 0.41 -0.05
C3 -0.68 1.94 0.76
O4 0.53 -0.91 -0.04
C5 2.89 -1.82 2.49
C6 -2.74 -0.06 -0.01
C7 -2.60 0.09 -2.09
O8 1.08 0.00 1.35
Si9 2.03 -3.12 -2.81
H10 -0.19 0.62 -0.53
H11 -2.23 -0.92 -1.66
H12 -1.87 0.61 1.19
H13 0.20 -0.09 -0.40
H14 -0.43 1.57 -1.60
H15 0.25 -0.17 -0.09
H16 0.21 -0.02 -0.28
H17 -0.37 -0.10 0.48
H18 -0.47 1.61 -0.17
H19 0.21 1.52 2.74

**N#Cc1ccc(C(=S)CCCl)cc1**

Energy above the relaxed shape: 0.27 eV

Positions:
N1 2.78 -4.26 -1.74
C2 2.10 -3.35 -1.45
C3 1.26 -2.25 -1.10
C4 1.56 -1.53 0.05
C5 0.74 -0.42 0.38
C6 -0.32 -0.05 -0.44
C7 -1.18 1.06 -0.02
S8 -2.76 1.12 -0.46
C9 -0.55 2.23 0.71
C10 -1.18 2.49 2.09
Cl11 -0.91 1.13 3.19
C12 -0.55 -0.82 -1.58
C13 0.21 -1.89 -1.93
H14 2.39 -1.81 0.68
H15 1.01 0.11 1.28
H16 0.55 2.11 0.82
H17 -0.71 3.15 0.09
H18 -0.79 3.37 2.52
H19 -2.30 2.57 1.96
H20 -1.45 -0.53 -2.16
H21 -0.06 -2.46 -2.78

Forces:
N1 -0.90 1.30 0.42
C2 0.92 -1.55 -0.55
C3 1.14 -0.38 0.43
C4 -1.14 1.05 0.06
C5 1.78 -1.14 0.07
C6 0.29 0.01 0.80
C7 -0.57 0.49 -0.70
S8 0.48 -0.04 0.28
C9 0.14 0.55 0.33
C10 -1.97 -1.06 -1.76
Cl11 0.16 -0.13 0.20
C12 -2.32 1.16 -0.81
C13 -0.14 -0.03 0.24
H14 -0.05 0.00 -0.03
H15 -0.29 0.13 0.03
H16 -0.52 -0.03 -0.10
H17 0.06 -0.69 0.46
H18 0.53 1.13 0.70
H19 1.42 0.02 0.23
H20 0.92 -0.35 0.33
H21 0.06 -0.41 -0.63

**C#CCc1ccnc(C(F)(F)F)n1**

Energy above the relaxed shape: 0.27 eV

Positions:
C1 -2.33 -1.18 3.03
C2 -1.99 -1.20 1.85
C3 -1.51 -1.17 0.48
C4 -0.33 -0.27 0.23
C5 0.27 0.49 1.21
C6 1.30 1.32 0.79
N7 1.71 1.36 -0.48
C8 1.05 0.50 -1.32
C9 1.51 0.60 -2.77
F10 0.61 1.31 -3.49
F11 1.54 -0.65 -3.28
F12 2.70 1.14 -2.92
N13 0.03 -0.25 -1.09
H14 -2.72 -1.19 4.02
H15 -2.33 -0.96 -0.15
H16 -1.19 -2.21 0.22
H17 -0.11 0.51 2.20
H18 1.80 1.94 1.47

Forces:
C1 0.62 -0.07 -2.72
C2 -0.66 0.20 3.07
C3 0.86 -1.59 0.92
C4 -0.94 -0.26 -1.15
C5 0.08 0.16 -0.56
C6 -0.19 -0.50 -0.67
N7 -0.35 -0.96 -0.51
C8 1.38 2.27 0.22
C9 -0.76 -0.77 -0.62
F10 0.63 -0.30 0.41
F11 0.15 0.63 0.00
F12 -0.18 -0.01 0.04
N13 -0.20 -0.48 1.47
H14 0.03 0.00 0.12
H15 -0.67 0.51 -1.02
H16 -0.15 0.70 0.01
H17 -0.04 -0.16 0.47
H18 0.40 0.64 0.52

**O=C(NCCO)Nc1ccc([N+](=O)[O-])cc1**

Energy above the relaxed shape: 5.68 eV

Positions:
O1 0.01 1.23 2.49
C2 0.27 1.59 1.18
N3 0.61 2.69 0.79
C4 1.34 3.13 -0.38
C5 0.54 3.54 -1.62
O6 -0.09 2.32 -2.10
N7 0.19 0.58 0.36
C8 -0.14 -0.74 0.42
C9 -0.23 -1.50 1.67
C10 -0.57 -2.66 1.62
C11 -0.69 -3.44 0.52
N12 -1.01 -4.91 0.55
O13 -1.19 -5.36 1.57
O14 -1.15 -5.55 -0.51
C15 -0.60 -2.77 -0.79
C16 -0.48 -1.48 -0.80
H17 0.59 3.51 1.51
H18 2.05 3.95 -0.10
H19 2.10 2.21 -0.52
H20 -0.24 4.29 -1.22
H21 1.26 3.86 -2.34
H22 -0.77 2.54 -2.69
H23 -0.12 0.92 -0.64
H24 -0.12 -0.81 2.56
H25 -0.57 -3.31 2.68
H26 -0.84 -3.31 -1.53
H27 -0.29 -0.93 -1.83

Forces:
O1 1.18 2.77 -4.62
C2 -3.17 -8.72 10.80
N3 1.77 11.37 -0.17
C4 2.89 -2.35 -0.65
C5 -1.15 -1.34 2.38
O6 1.30 0.42 1.32
N7 -1.38 -0.11 -7.72
C8 -1.16 -3.07 1.22
C9 3.27 15.21 -0.82
C10 -2.40 -14.86 4.86
C11 -0.05 0.45 -4.87
N12 0.57 3.21 -6.44
O13 -0.97 -3.19 7.29
O14 0.50 1.17 0.13
C15 -0.17 -1.66 8.34
C16 2.84 6.46 -0.82
H17 -0.36 -2.71 -1.29
H18 -0.86 -0.35 -0.03
H19 -1.68 1.95 -0.67
H20 1.14 -0.83 -1.26
H21 0.13 0.88 -0.71
H22 -1.24 0.42 -1.11
H23 1.43 -0.64 2.27
H24 -0.03 -1.36 -0.95
H25 -0.35 1.77 -2.70
H26 -1.31 -3.91 -5.92
H27 -0.75 -0.97 2.12

**CC#Cc1nccc(-c2ccc(N)cc2)n1**

Energy above the relaxed shape: 0.26 eV

Positions:
C1 -1.50 0.47 5.65
C2 -1.21 -0.15 4.36
C3 -0.98 -0.66 3.30
C4 -0.70 -1.27 2.03
N5 -0.82 -2.61 1.97
C6 -0.56 -3.14 0.77
C7 -0.19 -2.39 -0.33
C8 -0.08 -1.01 -0.16
C9 0.31 -0.09 -1.24
C10 0.90 -0.55 -2.42
C11 1.27 0.32 -3.43
C12 1.05 1.69 -3.29
N13 1.42 2.55 -4.38
C14 0.46 2.16 -2.11
C15 0.10 1.28 -1.11
N16 -0.34 -0.45 1.04
H17 -1.97 -0.24 6.33
H18 -2.16 1.32 5.53
H19 -0.58 0.82 6.12
H20 -0.67 -4.21 0.69
H21 -0.02 -2.86 -1.28
H22 1.10 -1.61 -2.56
H23 1.73 -0.06 -4.33
H24 1.51 3.52 -4.04
H25 2.07 2.25 -4.96
H26 0.27 3.22 -1.99
H27 -0.35 1.65 -0.20

Forces:
C1 -0.02 0.00 0.04
C2 0.01 -0.03 -0.06
C3 -0.01 0.03 0.06
C4 0.01 -0.01 -0.03
N5 0.00 -0.02 -0.03
C6 0.00 0.04 0.03
C7 0.00 -0.01 -0.03
C8 -0.01 -0.03 0.02
C9 -0.02 0.07 0.03
C10 0.03 -0.06 -0.06
C11 -0.07 -0.09 0.14
C12 0.61 0.04 -1.19
N13 -4.19 2.51 4.94
C14 0.08 0.29 -0.31
C15 0.00 -0.11 -0.01
N16 0.00 0.01 0.00
H17 0.01 0.01 -0.01
H18 0.00 0.00 -0.01
H19 0.00 0.00 0.00
H20 0.00 -0.01 0.00
H21 0.00 0.01 0.02
H22 -0.01 0.02 0.01
H23 -0.01 0.01 0.02
H24 0.12 -1.15 -0.81
H25 3.45 -1.53 -2.78
H26 0.01 0.01 0.02
H27 0.00 0.01 0.00